**Electron affinities of radicals, computed (isolated molecules, 298.15 K, ±0.02 eV)**

radical	anion	electron affinity (eV)
O=C(c1cnccn1)n1cccc1CCCC1CC[N]CN1	O=C(c1cnccn1)n1cccc1CCCC1CC[N-]CN1	1.390
CCOC(=O)N[CH]C(N)=O	CCOC(=O)N[CH-]C(N)=O	1.431
O=C(c1cnccn1)n1cccc1CCCC1CCNC[N]1	O=C(c1cnccn1)n1cccc1CCCC1CCNC[N-]1	1.474
[NH]C(C[N+](=O)[O-])c1ccccc1	[NH-]C(C[N+](=O)[O-])c1ccccc1	1.825
CCOC(=O)[N]CC(N)=O	CCOC(=O)[N-]CC(N)=O	3.172
CCOC(=O)NCC([NH])=O	CCOC(=O)NCC([NH-])=O	3.215